**Effects of one substituent (calculated, isolated molecules, 298.15 K, from a machine-learned potential, ±0.5 kcal/mol)**

**Bond dissociation enthalpy**

substituent: molecule; product; bond dissociation enthalpy (kcal/mol)
vinyl: C=Cc1cncc(C(C)=O)c1; C=Cc1[c]c(C(C)=O)cnc1 + [H]; 111.5
amino: CC(=O)c1cncc(N)c1; CC(=O)c1[c]c(N)cnc1 + [H]; 113.0
phenyl: CC(=O)c1cncc(-c2ccccc2)c1; CC(=O)c1[c]c(-c2ccccc2)cnc1 + [H]; 111.9
mercapto: CC(=O)c1cncc(S)c1; CC(=O)c1[c]c(S)cnc1 + [H]; 112.5
acetamido: CC(=O)Nc1cncc(C(C)=O)c1; CC(=O)Nc1[c]c(C(C)=O)cnc1 + [H]; 111.7

**Proton affinity**

substituent: molecule; product; proton affinity (kcal/mol)
cyano: N#CCOC(=O)C(O)C1CC1; N#CCOC(=O)C([OH2+])C1CC1; 189.1
bromo: O=C(OCBr)C(O)C1CC1; O=C(OCBr)C([OH2+])C1CC1; 193.0
methylsulfonyl: CS(=O)(=O)COC(=O)C(O)C1CC1; CS(=O)(=O)COC(=O)C([OH2+])C1CC1; 199.5
H: COC(=O)C(O)C1CC1; COC(=O)C([OH2+])C1CC1; 196.4
carboxy: O=C(O)COC(=O)C(O)C1CC1; O=C(O)COC(=O)C([OH2+])C1CC1; 198.7

acetamido: CC(=O)NC(N)C(=O)OCCl; CC(=O)NC([NH3+])C(=O)OCCl; 219.6
vinyl: C=CC(N)C(=O)OCCl; C=CC([NH3+])C(=O)OCCl; 215.3
hydroxymethyl: NC(CO)C(=O)OCCl; [NH3+]C(CO)C(=O)OCCl; 217.8
methylsulfonyl: CS(=O)(=O)C(N)C(=O)OCCl; CS(=O)(=O)C([NH3+])C(=O)OCCl; 207.2
methylthio: CSC(N)C(=O)OCCl; CSC([NH3+])C(=O)OCCl; 212.9